Deprotonation enthalpies of CSc1ccc(-c2cccs2)[nH]1, calculated (isolated molecules, 298.15 K, machine-learned potential, ±0.5 kcal/mol)

ion formed	atom	deprotonation enthalpy (kcal/mol)
CSc1ccc(-c2cccs2)[n-]1	N	341.7